**Calculated conformers (gas phase, atoms numbered as in the SMILES, hydrogens last, machine-learned potential, ±0.1 kcal/mol)**

COC(=O)[C@H]1CC[C@H](C(=O)O)C1:

conformer	shape	ΔE (kcal/mol)
1	C1-O2-C3-O4 -1°; O2-C3-C5-C6 166°; C7-C8-C9-O10 -97°; C8-C9-O11-H22 -178°	0.00
2	C1-O2-C3-O4 0°; O2-C3-C5-C6 106°; C7-C8-C9-O10 -104°; C8-C9-O11-H22 -177°	0.15
3	C1-O2-C3-O4 1°; O2-C3-C5-C6 80°; C7-C8-C9-O10 -81°; C8-C9-O11-H22 -178°	0.23
4	C1-O2-C3-O4 -1°; O2-C3-C5-C6 141°; C7-C8-C9-O10 -100°; C8-C9-O11-H22 -177°	0.28
5	C1-O2-C3-O4 1°; O2-C3-C5-C6 83°; C7-C8-C9-O10 -19°; C8-C9-O11-H22 177°	0.38

COC(=O)[C@H]1CC[C@H](C(=O)OC)C1:

conformer	shape	ΔE (kcal/mol)
1	C1-O2-C3-O4 1°; O2-C3-C5-C6 90°; C7-C8-C9-O10 -95°; C8-C9-O11-C12 -178°	0.00
2	C1-O2-C3-O4 1°; O2-C3-C5-C6 80°; C7-C8-C9-O10 -72°; C8-C9-O11-C12 -178°	0.33
3	C1-O2-C3-O4 0°; O2-C3-C5-C6 109°; C7-C8-C9-O10 -95°; C8-C9-O11-C12 -177°	0.34
4	C1-O2-C3-O4 -1°; O2-C3-C5-C6 162°; C7-C8-C9-O10 -94°; C8-C9-O11-C12 -177°	0.54
5	C1-O2-C3-O4 -1°; O2-C3-C5-C6 167°; C7-C8-C9-O10 -1°; C8-C9-O11-C12 -179°	1.07

COC(=O)[C@H]1CC[C@@H](C(C)=O)C1:

conformer	shape	ΔE (kcal/mol)
1	C1-O2-C3-O4 -7°; O2-C3-C5-C6 176°; C7-C8-C9-C10 -71°	0.00
2	C1-O2-C3-O4 1°; O2-C3-C5-C6 63°; C7-C8-C9-C10 168°	0.96
3	C1-O2-C3-O4 -3°; O2-C3-C5-C6 170°; C7-C8-C9-C10 -59°	1.29

COC(=O)[C@H]1CC[C@@H](Cl)C1:

conformer	shape	ΔE (kcal/mol)
1	C1-O2-C3-O4 -1°; O2-C3-C5-C6 -170°	0.00
2	C1-O2-C3-O4 1°; O2-C3-C5-C6 48°	0.14
3	C1-O2-C3-O4 -1°; O2-C3-C5-C6 168°	0.20
4	C1-O2-C3-O4 1°; O2-C3-C5-C6 89°	0.44
5	C1-O2-C3-O4 0°; O2-C3-C5-C6 -51°	1.05

COC(=O)[C@H]1CC[C@H](NC(C)=O)C1:

conformer	shape	ΔE (kcal/mol)
1	C1-O2-C3-O4 -1°; O2-C3-C5-C6 161°; C7-C8-N9-C10 171°; C8-N9-C10-C11 -176°	0.00
2	C1-O2-C3-O4 1°; O2-C3-C5-C6 92°; C7-C8-N9-C10 -65°; C8-N9-C10-C11 -180°	0.04
3	C1-O2-C3-O4 1°; O2-C3-C5-C6 75°; C7-C8-N9-C10 81°; C8-N9-C10-C11 179°	0.16
4	C1-O2-C3-O4 -1°; O2-C3-C5-C6 158°; C7-C8-N9-C10 -57°; C8-N9-C10-C11 -179°	0.45

COC(=O)[C@H]1CC[C@@H](NC(C)=O)C1:

conformer	shape	ΔE (kcal/mol)
1	C1-O2-C3-O4 1°; O2-C3-C5-C6 94°; C7-C8-N9-C10 -78°; C8-N9-C10-C11 180°; hydrogen bond N9-H···O4 2.08 Å	0.00
2	C1-O2-C3-O4 1°; O2-C3-C5-C6 98°; C7-C8-N9-C10 -77°; C8-N9-C10-C11 178°; hydrogen bond N9-H···O4 2.09 Å	0.02
3	C1-O2-C3-O4 2°; O2-C3-C5-C6 89°; C7-C8-N9-C10 -76°; C8-N9-C10-C11 178°; hydrogen bond N9-H···O4 2.08 Å	0.03
4	C1-O2-C3-O4 1°; O2-C3-C5-C6 80°; C7-C8-N9-C10 -90°; C8-N9-C10-C11 176°; hydrogen bond N9-H···O4 2.19 Å	1.37
5	C1-O2-C3-O4 1°; O2-C3-C5-C6 81°; C7-C8-N9-C10 -96°; C8-N9-C10-C11 176°; hydrogen bond N9-H···O4 2.19 Å	1.38